**Electron affinities of radicals, computed (gas phase, 298.15 K, from a machine-learned potential, ±2 kJ/mol)**

| radical | anion | electron affinity (kJ/mol) |
| --- | --- | --- |
| N[C]1CC(N)OC1=O | N[C-]1CC(N)OC1=O | 115 |
| NCC1C[C](N)C(=O)O1 | NCC1C[C-](N)C(=O)O1 | 117 |
| NC1C[C](O)C(=O)O1 | NC1C[C-](O)C(=O)O1 | 125 |
| NCC1C[C](O)C(=O)O1 | NCC1C[C-](O)C(=O)O1 | 130 |
| [NH]CC1CC(N)C(=O)O1 | [NH-]CC1CC(N)C(=O)O1 | 136 |
| [NH]CC1CC(F)OC1=O | [NH-]CC1CC(F)OC1=O | 144 |
| [NH]CC1CC(O)C(=O)O1 | [NH-]CC1CC(O)C(=O)O1 | 148 |
| [NH]C1CC(CN)OC1=O | [NH-]C1CC(CN)OC1=O | 160 |
| [NH]C1CC(N)OC1=O | [NH-]C1CC(N)OC1=O | 169 |
| NC1C[CH]C(=O)O1 | NC1C[CH-]C(=O)O1 | 174 |
| O=C1CC[C](C(=O)O)O1 | O=C1CC[C-](C(=O)O)O1 | 176 |
| NC1C[C](S)C(=O)O1 | NC1C[C-](S)C(=O)O1 | 177 |
| NC[C]1CC(F)OC1=O | NC[C-]1CC(F)OC1=O | 206 |
| O=C1[CH]CC(C(=O)O)O1 | O=C1[CH-]CC(C(=O)O)O1 | 237 |
| NC1CC([S])C(=O)O1 | NC1CC([S-])C(=O)O1 | 263 |
| NC1CC([O])C(=O)O1 | NC1CC([O-])C(=O)O1 | 273 |
| NCC1CC([O])C(=O)O1 | NCC1CC([O-])C(=O)O1 | 277 |
| [O]C(=O)C1CCC(=O)O1 | O=C1CCC(C(=O)[O-])O1 | 394 |